Calculated conformers of C/C=C/[C@@H]1C[C@H](CN)C1 (isolated molecules, atoms numbered as in the SMILES, hydrogens last, machine-learned potential, ±0.4 kJ/mol)

| conformer | shape | relative energy (kJ/mol) |
| --- | --- | --- |
| 1 | C2-C3-C4-C5 -128°; C5-C6-C7-N8 -171°; C6-C7-N8-H21 -60° | 0.0 |
| 2 | C2-C3-C4-C5 -129°; C5-C6-C7-N8 -174°; C6-C7-N8-H21 179° | 0.3 |
| 3 | C2-C3-C4-C5 52°; C5-C6-C7-N8 67°; C6-C7-N8-H21 -56° | 8.5 |
| 4 | C2-C3-C4-C5 51°; C5-C6-C7-N8 67°; C6-C7-N8-H21 64° | 10.1 |